Bond dissociation enthalpy by substituent (calculated, gas phase, 298.15 K, ±0.5 kcal/mol)

substituent,molecule,product,bond dissociation enthalpy (kcal/mol)
methoxy,CCCc1cccc(OC)c1,[CH2]CC + COc1c[c]ccc1,102.5
tert-butyl,CCCc1cccc(C(C)(C)C)c1,[CH2]CC + CC(C)(C)c1c[c]ccc1,102.6
diazomethyl,CCCc1cccc(C=[N+]=[N-])c1,[CH2]CC + [N-]=[N+]=Cc1c[c]ccc1,102.9
bromo,CCCc1cccc(Br)c1,[CH2]CC + Brc1c[c]ccc1,103.2
nitrosooxy,CCCc1cccc(ON=O)c1,[CH2]CC + O=NOc1c[c]ccc1,103.2